Computed bonds broken and formed (isolated molecules, 298.15 K, bond dissociation enthalpies in kcal/mol, ±0.5 kcal/mol)

C#CCN(C)C(=O)CC=C + Br -> C#CCN(C)C(=O)CBr + C=C; broken C-C in C#CCN(C)C(=O)CC=C 97.1, Br-H in Br 87.2; formed C-Br in C#CCN(C)C(=O)CBr 65.1, C-H in C=C 110.5; ΔH 184.3 - 175.6 = 8.7 kcal/mol